## Geometry, calculated (isolated molecules, Å, at the energy minimum)

### C[C@@H](CC(F)F)OC(=O)C(Cl)(Cl)C(=O)n1nnc(Br)n1, C8H7BrCl2F2N4O3

Rotational constants (GHz): 0.298, 0.156, 0.125

27
C[C@@H](CC(F)F)OC(=O)C(Cl)(Cl)C(=O)n1nnc(Br)n1 C8H7BrCl2F2N4O3
H -0.258 -1.685 -2.677
F 3.005 -2.529 0.195
C 1.992 -0.940 -1.202
N -1.423 3.339 0.301
C -2.723 2.014 -0.734
H 2.246 -1.553 -2.066
H -0.398 0.008 -2.188
N -2.173 1.232 0.167
Cl 0.619 -0.111 3.465
O 0.321 -0.369 0.366
Cl -2.244 0.220 3.175
O 0.294 2.506 2.298
C -0.692 0.284 2.354
Br -3.951 1.429 -1.976
H 2.864 -0.638 0.785
O -1.257 -1.769 1.190
C -0.449 -1.022 -1.835
H 2.060 0.109 -1.493
F 4.254 -0.921 -0.608
C -0.484 1.727 1.858
C 3.016 -1.207 -0.131
N -1.370 2.096 0.793
C -0.620 -0.763 1.225
H -1.450 -1.219 -1.458
N -2.281 3.304 -0.668
C 0.582 -1.262 -0.757
H 0.518 -2.280 -0.379

### CC(C)(CCl)c1csc2ncccc12, C11H12ClNS

Rotational constants (GHz): 0.963, 0.361, 0.289

26
CC(C)(CCl)c1csc2ncccc12 C11H12ClNS
C 2.588 1.442 1.446
Cl -1.201 -3.326 1.133
H -2.975 -0.931 -0.789
C -2.096 -1.388 -1.245
N 1.363 3.346 0.638
C -1.432 1.356 -0.905
H -2.251 -2.464 -1.274
C 1.656 0.555 0.941
H 3.130 3.519 1.660
H -2.349 1.164 -1.436
C 0.354 -1.761 -1.148
H -1.893 -1.107 1.425
C 0.541 1.066 0.261
H -0.146 -1.299 1.607
S -0.939 2.993 -0.691
C 0.477 2.474 0.161
H 1.799 -0.507 1.076
C -1.002 -1.553 0.991
H 3.460 1.083 1.974
H -2.007 -1.029 -2.270
C -0.827 -1.074 -0.456
C 2.405 2.818 1.271
C -0.591 0.424 -0.376
H 1.289 -1.625 -0.609
H 0.167 -2.829 -1.236
H 0.480 -1.346 -2.148

### O/N=C/COc1cccnn1, C6H7N3O2

Rotational constants (GHz): 2.765, 0.547, 0.507

18
O/N=C/COc1cccnn1 C6H7N3O2
N -2.152 0.355 -1.173
C -2.851 0.254 1.120
H -4.000 0.954 -0.585
H 1.484 0.886 -1.237
C 2.066 0.131 -0.720
C -3.062 0.547 -0.237
N -0.953 -0.143 -0.829
C -1.636 -0.261 1.475
H 2.197 -1.792 0.152
O 3.755 1.522 -0.945
H 0.948 -1.642 -1.118
H -3.628 0.433 1.849
C 1.439 -1.149 -0.281
H -1.368 -0.523 2.487
N 3.304 0.290 -0.465
C -0.711 -0.439 0.432
H 4.682 1.517 -0.699
O 0.486 -0.942 0.775

### O/N=C\COc1cccnn1, C6H7N3O2

Rotational constants (GHz): 3.804, 0.494, 0.438

18
O/N=C\COc1cccnn1 C6H7N3O2
C -0.337 -3.240 -0.854
H -1.253 1.229 0.465
C -0.248 1.445 0.103
N -0.769 -0.988 -0.721
C 0.308 2.673 0.743
H -1.693 4.687 -0.081
C 0.319 -0.839 0.006
H 1.428 -4.005 0.139
O 0.649 0.386 0.446
H 2.056 -1.693 0.965
H -0.669 -4.193 -1.240
H -0.315 1.557 -0.979
C 1.180 -1.889 0.365
N -1.105 -2.212 -1.160
C 0.833 -3.132 -0.084
O -1.390 3.777 -0.100
N -0.217 3.830 0.669
H 1.222 2.607 1.317

### CS[C@@H](C)CCCc1ccccc1, C12H18S

Rotational constants (GHz): 1.131, 0.450, 0.381

31
CS[C@@H](C)CCCc1ccccc1 C12H18S
C -2.898 -0.310 1.589
H -4.157 -1.830 0.741
H -3.200 -0.514 2.607
H 1.957 1.351 1.149
C 2.501 -0.393 0.043
H 3.264 0.609 -1.720
H 1.478 2.193 -1.033
C 0.538 -2.375 0.181
H 0.969 -2.568 1.162
C 3.634 0.212 -0.776
H -1.816 0.436 -2.037
H -1.559 1.272 2.147
S 1.793 -1.744 -0.948
H 0.642 0.724 -1.510
C -3.436 -1.050 0.542
C 0.810 1.407 -0.674
C -0.530 2.030 -0.268
H 4.395 -0.534 -0.997
C 1.465 0.644 0.472
H -3.462 -1.341 -1.586
H 4.099 1.028 -0.221
C -1.974 0.698 1.328
H -0.884 2.673 -1.076
H 2.918 -0.853 0.942
H -0.308 -1.697 0.270
H -0.393 2.664 0.610
H 0.191 -3.316 -0.239
C -1.570 0.982 0.024
C -2.119 0.231 -1.018
H 0.695 0.144 1.063
C -3.045 -0.774 -0.765

### CC(=O)[C@@H]1CO[C@H]([N+](=O)[O-])C1, C6H9NO4

Rotational constants (GHz): 1.606, 1.067, 0.889

20
CC(=O)[C@@H]1CO[C@H]([N+](=O)[O-])C1 C6H9NO4
C 1.909 -1.295 -0.933
O -0.221 1.878 0.664
H 0.474 2.126 -1.238
H -2.003 -0.795 0.107
H 2.202 -2.325 -1.112
H -2.347 0.762 -0.677
H 2.203 -0.664 -1.770
C -1.177 0.988 1.080
C 0.478 1.350 -0.477
C 0.426 -1.239 -0.684
O -1.365 -0.468 2.906
N -0.584 0.019 2.110
H -1.969 1.495 1.619
C -1.601 0.184 -0.136
H 2.423 -0.934 -0.041
H -0.471 0.129 -1.994
O -0.200 -2.221 -0.356
O 0.610 -0.221 2.035
C -0.289 0.093 -0.918
H 1.503 1.138 -0.184